Geometry (computed, isolated molecules, Å, at the energy minimum)

32
C9H16F2N2O3
H 0.780 0.966 3.865
C 1.134 1.318 0.047
H -0.641 1.757 -1.065
H 0.612 -0.179 2.543
H 2.612 2.133 -0.893
C -1.870 -0.026 2.068
C -0.384 1.274 -0.123
H 0.708 0.145 -2.554
N 0.226 0.515 3.161
N -1.014 -0.769 1.152
C 2.274 -1.325 -2.457
H -2.469 -0.737 2.638
H 0.140 -1.526 -2.591
H 1.455 1.756 0.991
O 1.667 2.045 -1.033
H 3.014 -0.656 -2.023
H 2.448 -2.323 -2.054
C 0.866 -0.850 -2.134
F -2.090 -1.833 -1.203
H -1.344 -1.717 1.044
O -1.661 1.600 3.807
C -1.853 -0.491 -1.149
F -3.006 0.090 -0.725
H -0.901 1.804 0.670
H 0.723 -1.836 -0.231
H 2.433 -1.363 -3.533
C -1.096 0.787 3.100
C 0.616 -0.827 -0.631
O 1.574 -0.022 0.061
H -2.574 0.649 1.583
H -1.655 -0.142 -2.160
C -0.725 -0.217 -0.169
SMILES: CC[C@H]1O[C@@H](O)C[C@@]1(NCC(N)=O)C(F)F